# Conformers of C[C@@]1(SC(N)=O)N[C@@H](S[C@@H]2CCC[C@H]2C#N)[C@]1(S)Cl (calculated, isolated molecules, atoms numbered as in the SMILES, hydrogens last, ±0.4 kJ/mol)

| conformer | shape | energy above the lowest (kJ/mol) |
| --- | --- | --- |
| 1 | C1-C2-S3-C4 161°; C2-S3-C4-N5 129°; S3-C4-N5-H23 -169°; N7-C8-S9-C10 -149°; C8-S9-C10-C11 -175°; hydrogen bond N7-H···O6 2.18 Å | 0.0 |
| 2 | C1-C2-S3-C4 167°; C2-S3-C4-N5 154°; S3-C4-N5-H23 -23°; N7-C8-S9-C10 32°; C8-S9-C10-C11 -92°; hydrogen bond N7-H···O6 2.29 Å | 1.3 |
| 3 | C1-C2-S3-C4 -69°; C2-S3-C4-N5 175°; S3-C4-N5-H23 10°; N7-C8-S9-C10 -149°; C8-S9-C10-C11 -70° | 7.4 |
| 4 | C1-C2-S3-C4 -66°; C2-S3-C4-N5 -166°; S3-C4-N5-H23 175°; N7-C8-S9-C10 -97°; C8-S9-C10-C11 176° | 7.9 |
| 5 | C1-C2-S3-C4 -66°; C2-S3-C4-N5 -170°; S3-C4-N5-H23 173°; N7-C8-S9-C10 -102°; C8-S9-C10-C11 58° | 11.4 |